# Conformers (computed, gas phase, atoms numbered as in the SMILES, hydrogens last, from a machine-learned potential, ±0.4 kJ/mol)

## CS[C@H]1C[C@@H](S)C[C@H]1C#N

| conformer | shape | ΔE (kJ/mol) |
| --- | --- | --- |
| 1 | C1-S2-C3-C4 178°; C4-C5-S6-H18 61° | 0.0 |
| 2 | C1-S2-C3-C4 -39°; C4-C5-S6-H18 61° | 0.9 |
| 3 | C1-S2-C3-C4 69°; C4-C5-S6-H18 61° | 1.9 |
| 4 | C1-S2-C3-C4 67°; C4-C5-S6-H18 60° | 2.9 |
| 5 | C1-S2-C3-C4 -63°; C4-C5-S6-H18 58° | 3.7 |

## CS[C@H]1C[C@@H](S)CCC[C@H](NNC(C)=O)N1

| conformer | shape | ΔE (kJ/mol) |
| --- | --- | --- |
| 1 | C1-S2-C3-C4 -57°; C4-C5-S6-H24 -53°; C9-C10-N11-N12 174°; C10-N11-N12-C13 -91°; N11-N12-C13-C14 -174° | 0.0 |
| 2 | C1-S2-C3-C4 166°; C4-C5-S6-H24 65°; C9-C10-N11-N12 -66°; C10-N11-N12-C13 -98°; N11-N12-C13-C14 -168°; hydrogen bond N16-H···O15 2.07 Å | 4.0 |
| 3 | C1-S2-C3-C4 164°; C4-C5-S6-H24 -54°; C9-C10-N11-N12 56°; C10-N11-N12-C13 -106°; N11-N12-C13-C14 -168° | 10.9 |
| 4 | C1-S2-C3-C4 -34°; C4-C5-S6-H24 176°; C9-C10-N11-N12 55°; C10-N11-N12-C13 71°; N11-N12-C13-C14 177° | 11.3 |
| 5 | C1-S2-C3-C4 -57°; C4-C5-S6-H24 179°; C9-C10-N11-N12 53°; C10-N11-N12-C13 -103°; N11-N12-C13-C14 -169° | 20.8 |

## CS[C@H]1C[C@H](S[C@]2(S(C)(=O)=O)CO2)[C@H]2NCNC[C@H]2S1

| conformer | shape | ΔE (kJ/mol) |
| --- | --- | --- |
| 1 | C1-S2-C3-C4 66°; C4-C5-S6-C7 123°; C5-S6-C7-S8 -62°; S6-C7-S8-C9 101°; S2 on C3 axial; S6 on C5 equatorial; N15 on C14 equatorial; C18 on C19 axial; C5 on C14 axial; S20 on C19 equatorial | 0.0 |
| 2 | C1-S2-C3-C4 175°; C4-C5-S6-C7 145°; C5-S6-C7-S8 -62°; S6-C7-S8-C9 -51°; S2 on C3 axial; S6 on C5 equatorial; N15 on C14 equatorial; C18 on C19 axial; C5 on C14 axial; S20 on C19 equatorial | 2.2 |
| 3 | C1-S2-C3-C4 61°; C4-C5-S6-C7 127°; C5-S6-C7-S8 -72°; S6-C7-S8-C9 -60°; S2 on C3 axial; S6 on C5 equatorial; N15 on C14 equatorial; C18 on C19 axial; C5 on C14 axial; S20 on C19 equatorial | 4.6 |

## CS[C@H]1C[C@H](S[C@]2(S(C)(=O)=O)CO2)[C@@H]2NCNC[C@@H]2S1

| conformer | shape | ΔE (kJ/mol) |
| --- | --- | --- |
| 1 | C1-S2-C3-C4 171°; C4-C5-S6-C7 -175°; C5-S6-C7-S8 -62°; S6-C7-S8-C9 -51° | 0.0 |
| 2 | C1-S2-C3-C4 171°; C4-C5-S6-C7 116°; C5-S6-C7-S8 80°; S6-C7-S8-C9 70° | 4.2 |
| 3 | C1-S2-C3-C4 164°; C4-C5-S6-C7 123°; C5-S6-C7-S8 75°; S6-C7-S8-C9 68° | 4.8 |
| 4 | C1-S2-C3-C4 172°; C4-C5-S6-C7 109°; C5-S6-C7-S8 62°; S6-C7-S8-C9 53° | 5.5 |
| 5 | C1-S2-C3-C4 -54°; C4-C5-S6-C7 117°; C5-S6-C7-S8 -74°; S6-C7-S8-C9 -58° | 10.2 |